Conformers, calculated (isolated molecules, atoms numbered as in the SMILES, hydrogens last, machine-learned potential, ±0.004 eV):

**N#Cc1cc2ccc(CO)cc2o1**

| conformer | shape | ΔE (eV) |
| --- | --- | --- |
| 1 | C7-C8-C9-O10 49°; C8-C9-O10-H19 58° | 0.000 |
| 2 | C7-C8-C9-O10 -179°; C8-C9-O10-H19 -179° | 0.015 |
| 3 | C7-C8-C9-O10 35°; C8-C9-O10-H19 -174° | 0.039 |

**N#Cc1ccc2cc(C(=O)O)oc2c1**

| conformer | shape | ΔE (eV) |
| --- | --- | --- |
| 1 | C7-C8-C9-O10 0°; C8-C9-O11-H18 180° | 0.000 |
| 2 | C7-C8-C9-O10 180°; C8-C9-O11-H18 180° | 0.004 |
| 3 | C7-C8-C9-O10 0°; C8-C9-O11-H18 0° | 0.090 |
| 4 | C7-C8-C9-O10 -179°; C8-C9-O11-H18 0° | 0.272 |

**N#Cc1ccc2cc(Cc3ccccc3)oc2c1**

| conformer | shape | ΔE (eV) |
| --- | --- | --- |
| 1 | C7-C8-C9-C10 -1°; C8-C9-C10-C11 89° | 0.000 |
| 2 | C7-C8-C9-C10 1°; C8-C9-C10-C11 83° | 0.001 |
| 3 | C7-C8-C9-C10 115°; C8-C9-C10-C11 -75° | 0.034 |
| 4 | C7-C8-C9-C10 110°; C8-C9-C10-C11 -85° | 0.034 |
| 5 | C7-C8-C9-C10 -109°; C8-C9-C10-C11 92° | 0.035 |

**NC(=O)c1cc2ccc(C=O)cc2o1**

| conformer | shape | ΔE (eV) |
| --- | --- | --- |
| 1 | H15-N1-C2-O3 -180°; N1-C2-C4-C5 180°; C8-C9-C10-O11 180° | 0.000 |
| 2 | H15-N1-C2-O3 177°; N1-C2-C4-C5 0°; C8-C9-C10-O11 0° | 0.175 |